Bonds broken and formed (calculated, isolated molecules, 298.15 K, bond dissociation enthalpies in kJ/mol, ±1.8 kJ/mol):

C1COOC1 + BrBr (bromine) -> Br (hydrogen bromide) + BrC1COOC1; broken H-C in C1COOC1 418.9, Br-Br in BrBr (bromine) 192.5; formed H-Br in Br (hydrogen bromide) 364.7, C-Br in BrC1COOC1 289.0; ΔH 611.4 - 653.7 = -42.3 kJ/mol